Calculated tautomeric equilibria (gas phase, 298.15 K, machine-learned potential, ±0.4 kcal/mol)

tautomer A: tautomer B, ΔH (A to B) (kcal/mol), ΔG (A to B) (kcal/mol), B at equilibrium (%)
- CSC1CC(F)=C(O)O1: CSC1CC(F)C(=O)O1, -27.6, -27.1, >99
- CSC1=C(O)OC(F)C1: CSC1CC(F)OC1=O, -21.2, -20.7, >99
- CSC1=C(O)OC(N)C1: CSC1CC(N)OC1=O, -20.2, -19.6, >99
- CSC1CC(=O)C(O)O1: CSC1CC(O)C(=O)O1, -15.1, -14.8, >99
- CSC1C=C(O)C(O)O1: CSC1CC(O)C(=O)O1, -21.1, -21.1, >99
- CSC1CC(O)=C(O)O1: CSC1CC(O)C(=O)O1, -27.0, -26.3, >99
- N#CC1CC(=N)C(O)O1: N#CC1CC(N)C(=O)O1, -18.9, -18.8, >99
- N#CC1CC(N)=C(O)O1: N#CC1CC(N)C(=O)O1, -23.8, -22.9, >99
- N#CC1C=C(N)C(O)O1: N#CC1CC(N)C(=O)O1, -17.7, -17.3, >99
- N#CC1=C(O)OC(N)C1: N#CC1CC(N)OC1=O, -14.2, -13.9, >99
- N#CC1CC(=O)C(O)O1: N#CC1CC(O)C(=O)O1, -13.8, -13.4, >99
- N#CC1CC(O)=C(O)O1: N#CC1CC(O)C(=O)O1, -25.9, -25.2, >99
- N#CC1C=C(O)C(O)O1: N#CC1CC(O)C(=O)O1, -20.1, -19.9, >99
- N#CC1=C(O)OC(S)C1: N#CC1CC(S)OC1=O, -14.4, -14.3, >99